**Proton affinities, calculated (isolated molecules, 298.15 K, machine-learned potential, ±0.5 kcal/mol)**

C1CC2OCOCC2N1

ion formed	atom	proton affinity (kcal/mol)
C1CC2OCOCC2[NH2+]1	N	228.0
C1CC2[OH+]COCC2N1	O	193.1
C1CC2OC[OH+]CC2N1	O	192.7

N#CC1COOC1

ion formed	atom	proton affinity (kcal/mol)
[NH+]#CC1COOC1	N	183.9
N#CC1CO[OH+]C1	O	169.3

CS(=O)(=O)CCc1cccc(C=O)c1

ion formed	atom	proton affinity (kcal/mol)
CS(=O)(=O)CCc1cccc(C=[OH+])c1	O	209.1
CS(=O)(=[OH+])CCc1cccc(C=O)c1	O	197.2